Heats of reaction, calculated (gas phase, 298.15 K, machine-learned potential, ±0.8 kcal/mol)

reaction,reaction enthalpy (kcal/mol),Gibbs energy of reaction (kcal/mol),log10 K
COC(=O)C(O)=CC(=O)Cc1ccccc1 + Br = COC(=O)C(O)(Br)CC(=O)Cc1ccccc1,-8.3,2.5,-1.9
COC(=O)C(O)=CC(C)=O + C#N = COC(=O)C(O)=CC(C)(O)C#N,-4.0,7.4,-5.5